Isomers, computed (isolated molecules, 298.15 K)

C5H6BrNO (±0.008 eV):

{"isomer": "N#C[C@H](CBr)[C@@H]1CO1", "enthalpy_above_the_lowest_of_these_ev": 0.010}
{"isomer": "N#C[C@H](CBr)[C@H]1CO1", "enthalpy_above_the_lowest_of_these_ev": 0.000}

C7H10N2O2 (±0.02 eV):

{"isomer": "CC(=O)N/C=C\\C=C\\C(N)=O", "enthalpy_above_the_lowest_of_these_ev": 0.000}
{"isomer": "CN(/C=C/CC(=O)O)CC#N", "enthalpy_above_the_lowest_of_these_ev": 0.926}
{"isomer": "CC(=O)N/C=C(\\O)CCC#N", "enthalpy_above_the_lowest_of_these_ev": 0.245}
{"isomer": "CC(=O)NC/C(O)=C/CC#N", "enthalpy_above_the_lowest_of_these_ev": 0.329}
{"isomer": "CN(C)C(=O)/C=C\\[C@H](O)C#N", "enthalpy_above_the_lowest_of_these_ev": 1.203}
{"isomer": "NC/C=C/C=C/C=C/[N+](=O)[O-]", "enthalpy_above_the_lowest_of_these_ev": 4.395}
{"isomer": "CC(=O)NCC=C=CC(N)=O", "enthalpy_above_the_lowest_of_these_ev": 0.664}
{"isomer": "N#CCC(=O)/C=C/[C@H](O)CN", "enthalpy_above_the_lowest_of_these_ev": 1.245}

C6H13N (±0.007 eV):

{"isomer": "CC(C)[C@H]1N[C@H]1C", "enthalpy_above_the_lowest_of_these_ev": 0.026}
{"isomer": "CC(C)[C@H]1N[C@@H]1C", "enthalpy_above_the_lowest_of_these_ev": 0.000}